# Heats of reaction (computed, gas phase, 298.15 K, machine-learned potential, ±0.7 kcal/mol)

| reaction | type | reaction enthalpy (kcal/mol) | ΔG (kcal/mol) |
| --- | --- | --- | --- |
| CN(C[N+](=O)[O-])C(=O)CC1CC1 + 3 hydrogen, [H][H] = CN(CN)C(=O)CC1CC1 + 2 water, O | reduction of the nitro group with hydrogen | -104.6 | -101.5 |
| CN(C[N+](=O)[O-])C(=O)CC1CC1 + hydrogen, [H][H] = CC(C)CC(=O)N(C)C[N+](=O)[O-] | opening of the three-membered ring with hydrogen | -38.5 | -30.4 |
| CC(C)(C)COCC(N)=O + methane, C = CCOCC(C)(C)C + formamide, NC=O | exchange of groups with methane | 8.4 | 6.0 |
| CC(C)(C)COCC(N)=O + water, O = CC(C)(C)COCC(=O)O + ammonia, N | hydrolysis of the C(=O)-N bond | 3.9 | 4.4 |
| OCC(Br)c1ccc(C(F)(F)F)cc1 = O=CC(Br)c1ccc(C(F)(F)F)cc1 + hydrogen, [H][H] | loss of hydrogen from the alcohol | 21.5 | 12.3 |
| OCC(Br)c1ccc(C(F)(F)F)cc1 + nitric acid, O[N+](=O)[O-] = O=[N+]([O-])c1cc(C(Br)CO)ccc1C(F)(F)F + water, O | nitration of the aromatic ring with nitric acid | -21.2 | -19.4 |
| CC(=O)NC(CC(F)F)OC(C)=O + methane, C = CC(=O)NCOC(C)=O + CCC(F)F | exchange of groups with methane | 3.9 | 1.3 |
| CC(=O)NC(CC(F)F)OC(C)=O + water, O = CC(=O)NC(O)CC(F)F + acetic acid, CC(=O)O | hydrolysis of the C(=O)-O bond | 0.4 | -1.0 |
| COC(O)(Cc1ccncc1)c1ccc(F)cc1 = COC(=Cc1ccncc1)c1ccc(F)cc1 + water, O | loss of water | 13.7 | 2.3 |
| COC(O)(Cc1ccncc1)c1ccc(F)cc1 + methane, C = CCc1ccncc1 + COC(O)c1ccc(F)cc1 | exchange of groups with methane | 8.5 | 4.9 |
| N#CC1CCN(CO)C(=O)C1 + chlorine, ClCl = N#CC1(Cl)CCN(CO)C(=O)C1 + hydrogen chloride, Cl | chlorination of a saturated carbon | -26.0 | -25.1 |
| N#CC1CCN(CO)C(=O)C1 + chlorine, ClCl = N#CC1CCN(C(O)Cl)C(=O)C1 + hydrogen chloride, Cl | chlorination of a saturated carbon | -32.0 | -30.9 |
| N#CCC1C=CCOO1 + water, O = NC(=O)CC1C=CCOO1 | addition of water to the C≡N bond | -18.7 | -7.2 |
| N#CCC1C=CCOO1 + hydrogen, [H][H] = N#CCC1CCCOO1 | hydrogenation of the C=C bond | -30.0 | -21.1 |
| c1nc2c(o1)SC2 + hydrogen peroxide, OO = O=S1Cc2ncoc21 + water, O | oxidation of the sulfur atom with hydrogen peroxide | -54.5 | -52.8 |
| c1nc2c(o1)SC2 + chlorine, ClCl = Clc1nc2c(o1)SC2 + hydrogen chloride, Cl | chlorination of the aromatic ring | -25.0 | -24.6 |